**Isomers, computed (isolated molecules, 298.15 K, from a machine-learned potential, ±0.01 eV)**

**C5H8N2O**

isomer                   ΔH relative to the lowest isomer listed (eV)
N#CC[C@@H](N)[C@H]1CO1   0.000
N#CC[C@@H](N)[C@@H]1CO1  0.010

**C10H13BN2O5**

isomer                                  ΔH relative to the lowest isomer listed (eV)
CO/C(Cc1ccc([N+](=O)[O-])cc1)=N/CB(O)O  0.000
CO/C(Cc1ccc([N+](=O)[O-])cc1)=N\CB(O)O  0.203

**C12H24Si2**

isomer                                       ΔH relative to the lowest isomer listed (eV)
C[Si](C)(C)[C@H]1C=C[C@@H]([Si](C)(C)C)C=C1  0.007
C[Si](C)(C)[C@H]1C=C[C@H]([Si](C)(C)C)C=C1   0.000